Bond lengths and angles (computed, gas phase, atoms numbered as in the SMILES, hydrogens last)

F[C@@H](COC(F)(F)F)c1ccc(Cl)cc1:

{"bond": "F1-C2", "length_angstrom": 1.385}
{"bond": "C2-C3", "length_angstrom": 1.508}
{"bond": "C3-O4", "length_angstrom": 1.431}
{"bond": "O4-C5", "length_angstrom": 1.338}
{"bond": "C5-F6", "length_angstrom": 1.337}
{"bond": "C5-F7", "length_angstrom": 1.340}
{"bond": "C5-F8", "length_angstrom": 1.318}
{"bond": "C2-C9", "length_angstrom": 1.502}
{"bond": "C9:C10", "length_angstrom": 1.392}
{"bond": "C10:C11", "length_angstrom": 1.389}
{"bond": "C11:C12", "length_angstrom": 1.388}
{"bond": "C12-Cl13", "length_angstrom": 1.729}
{"bond": "C12:C14", "length_angstrom": 1.389}
{"bond": "C14:C15", "length_angstrom": 1.389}
{"bond": "C15:C9", "length_angstrom": 1.392}

{"angle": "F1-C2-C3", "value_degrees": 108.2}
{"angle": "F1-C2-C9", "value_degrees": 110.2}
{"angle": "C3-C2-C9", "value_degrees": 110.6}
{"angle": "C2-C3-O4", "value_degrees": 107.3}
{"angle": "C3-O4-C5", "value_degrees": 114.9}
{"angle": "O4-C5-F6", "value_degrees": 112.6}
{"angle": "O4-C5-F7", "value_degrees": 112.3}
{"angle": "O4-C5-F8", "value_degrees": 108.4}
{"angle": "F6-C5-F7", "value_degrees": 106.5}
{"angle": "F6-C5-F8", "value_degrees": 108.5}
{"angle": "F7-C5-F8", "value_degrees": 108.4}
{"angle": "C2-C9-C10", "value_degrees": 120.0}
{"angle": "C2-C9-C15", "value_degrees": 120.5}
{"angle": "C10-C9-C15", "value_degrees": 119.5}

O=C(N[C@@H]1C[C@@H]2SCC[C@@H]21)[C@@H]1CCCc2[nH]cnc21:

{"bond": "O1=C2", "length_angstrom": 1.221}
{"bond": "C2-N3", "length_angstrom": 1.355}
{"bond": "N3-C4", "length_angstrom": 1.439}
{"bond": "C4-C5", "length_angstrom": 1.539}
{"bond": "C5-C6", "length_angstrom": 1.549}
{"bond": "C6-S7", "length_angstrom": 1.812}
{"bond": "S7-C8", "length_angstrom": 1.822}
{"bond": "C8-C9", "length_angstrom": 1.524}
{"bond": "C9-C10", "length_angstrom": 1.524}
{"bond": "C2-C11", "length_angstrom": 1.532}
{"bond": "C11-C12", "length_angstrom": 1.531}
{"bond": "C12-C13", "length_angstrom": 1.530}
{"bond": "C13-C14", "length_angstrom": 1.533}
{"bond": "C14-C15", "length_angstrom": 1.488}
{"bond": "C15:N16", "length_angstrom": 1.377}
{"bond": "N16:C17", "length_angstrom": 1.361}
{"bond": "C17:N18", "length_angstrom": 1.312}
{"bond": "N18:C19", "length_angstrom": 1.381}
{"bond": "C10-C4", "length_angstrom": 1.552}
{"bond": "C19-C11", "length_angstrom": 1.496}
{"bond": "C10-C6", "length_angstrom": 1.549}
{"bond": "C19:C15", "length_angstrom": 1.363}

{"angle": "O1-C2-N3", "value_degrees": 122.6}
{"angle": "O1-C2-C11", "value_degrees": 123.1}
{"angle": "N3-C2-C11", "value_degrees": 114.3}
{"angle": "C2-N3-C4", "value_degrees": 119.7}
{"angle": "N3-C4-C5", "value_degrees": 116.1}
{"angle": "N3-C4-C10", "value_degrees": 118.7}
{"angle": "C5-C4-C10", "value_degrees": 89.5}
{"angle": "C4-C5-C6", "value_degrees": 88.3}
{"angle": "C5-C6-S7", "value_degrees": 119.5}
{"angle": "C5-C6-C10", "value_degrees": 89.2}
{"angle": "S7-C6-C10", "value_degrees": 109.3}
{"angle": "C6-S7-C8", "value_degrees": 92.7}
{"angle": "S7-C8-C9", "value_degrees": 105.6}
{"angle": "C8-C9-C10", "value_degrees": 106.5}

O=C(N[C@@H]1C[C@@H]2SCC[C@@H]21)[C@H]1CCCc2[nH]cnc21:

{"bond": "O1=C2", "length_angstrom": 1.223}
{"bond": "C2-N3", "length_angstrom": 1.349}
{"bond": "N3-C4", "length_angstrom": 1.438}
{"bond": "C4-C5", "length_angstrom": 1.540}
{"bond": "C5-C6", "length_angstrom": 1.548}
{"bond": "C6-S7", "length_angstrom": 1.803}
{"bond": "S7-C8", "length_angstrom": 1.814}
{"bond": "C8-C9", "length_angstrom": 1.527}
{"bond": "C9-C10", "length_angstrom": 1.523}
{"bond": "C2-C11", "length_angstrom": 1.529}
{"bond": "C11-C12", "length_angstrom": 1.535}
{"bond": "C12-C13", "length_angstrom": 1.527}
{"bond": "C13-C14", "length_angstrom": 1.533}
{"bond": "C14-C15", "length_angstrom": 1.488}
{"bond": "C15:N16", "length_angstrom": 1.376}
{"bond": "N16:C17", "length_angstrom": 1.359}
{"bond": "C17:N18", "length_angstrom": 1.312}
{"bond": "N18:C19", "length_angstrom": 1.384}
{"bond": "C10-C4", "length_angstrom": 1.559}
{"bond": "C19-C11", "length_angstrom": 1.497}
{"bond": "C10-C6", "length_angstrom": 1.560}
{"bond": "C19:C15", "length_angstrom": 1.365}

{"angle": "O1-C2-N3", "value_degrees": 122.7}
{"angle": "O1-C2-C11", "value_degrees": 120.2}
{"angle": "N3-C2-C11", "value_degrees": 117.1}
{"angle": "C2-N3-C4", "value_degrees": 120.5}
{"angle": "N3-C4-C5", "value_degrees": 114.7}
{"angle": "N3-C4-C10", "value_degrees": 117.9}
{"angle": "C5-C4-C10", "value_degrees": 90.5}
{"angle": "C4-C5-C6", "value_degrees": 90.0}
{"angle": "C5-C6-S7", "value_degrees": 116.4}
{"angle": "C5-C6-C10", "value_degrees": 90.1}
{"angle": "S7-C6-C10", "value_degrees": 108.7}
{"angle": "C6-S7-C8", "value_degrees": 91.0}
{"angle": "S7-C8-C9", "value_degrees": 105.1}
{"angle": "C8-C9-C10", "value_degrees": 108.2}

O=C(N[C@@H]1C[C@H]2SCC[C@@H]12)[C@@H]1CCCc2[nH]cnc21:

{"bond": "O1=C2", "length_angstrom": 1.223}
{"bond": "C2-N3", "length_angstrom": 1.353}
{"bond": "N3-C4", "length_angstrom": 1.437}
{"bond": "C4-C5", "length_angstrom": 1.537}
{"bond": "C5-C6", "length_angstrom": 1.546}
{"bond": "C6-S7", "length_angstrom": 1.813}
{"bond": "S7-C8", "length_angstrom": 1.821}
{"bond": "C8-C9", "length_angstrom": 1.525}
{"bond": "C9-C10", "length_angstrom": 1.514}
{"bond": "C2-C11", "length_angstrom": 1.533}
{"bond": "C11-C12", "length_angstrom": 1.531}
{"bond": "C12-C13", "length_angstrom": 1.529}
{"bond": "C13-C14", "length_angstrom": 1.533}
{"bond": "C14-C15", "length_angstrom": 1.487}
{"bond": "C15:N16", "length_angstrom": 1.376}
{"bond": "N16:C17", "length_angstrom": 1.361}
{"bond": "C17:N18", "length_angstrom": 1.312}
{"bond": "N18:C19", "length_angstrom": 1.382}
{"bond": "C10-C4", "length_angstrom": 1.552}
{"bond": "C19-C11", "length_angstrom": 1.495}
{"bond": "C10-C6", "length_angstrom": 1.554}
{"bond": "C19:C15", "length_angstrom": 1.363}

{"angle": "O1-C2-N3", "value_degrees": 122.8}
{"angle": "O1-C2-C11", "value_degrees": 122.8}
{"angle": "N3-C2-C11", "value_degrees": 114.3}
{"angle": "C2-N3-C4", "value_degrees": 120.6}
{"angle": "N3-C4-C5", "value_degrees": 116.3}
{"angle": "N3-C4-C10", "value_degrees": 118.6}
{"angle": "C5-C4-C10", "value_degrees": 89.6}
{"angle": "C4-C5-C6", "value_degrees": 89.0}
{"angle": "C5-C6-S7", "value_degrees": 116.8}
{"angle": "C5-C6-C10", "value_degrees": 89.2}
{"angle": "S7-C6-C10", "value_degrees": 106.5}
{"angle": "C6-S7-C8", "value_degrees": 94.8}
{"angle": "S7-C8-C9", "value_degrees": 106.2}
{"angle": "C8-C9-C10", "value_degrees": 106.6}

CCc1cc(CF)n[nH]1:

{"bond": "C1-C2", "length_angstrom": 1.528}
{"bond": "C2-C3", "length_angstrom": 1.492}
{"bond": "C3:C4", "length_angstrom": 1.376}
{"bond": "C4:C5", "length_angstrom": 1.412}
{"bond": "C5-C6", "length_angstrom": 1.484}
{"bond": "C6-F7", "length_angstrom": 1.393}
{"bond": "C5:N8", "length_angstrom": 1.329}
{"bond": "N8:N9", "length_angstrom": 1.344}
{"bond": "N9:C3", "length_angstrom": 1.357}

{"angle": "C1-C2-C3", "value_degrees": 113.0}
{"angle": "C2-C3-C4", "value_degrees": 132.0}
{"angle": "C2-C3-N9", "value_degrees": 122.5}
{"angle": "C4-C3-N9", "value_degrees": 105.5}
{"angle": "C3-C4-C5", "value_degrees": 105.2}
{"angle": "C4-C5-C6", "value_degrees": 128.8}
{"angle": "C4-C5-N8", "value_degrees": 111.4}
{"angle": "C6-C5-N8", "value_degrees": 119.7}
{"angle": "C5-C6-F7", "value_degrees": 110.5}
{"angle": "C5-N8-N9", "value_degrees": 104.2}
{"angle": "N8-N9-C3", "value_degrees": 113.7}

OCC[C@@H](CCCl)C1CC1:

{"bond": "O1-C2", "length_angstrom": 1.423}
{"bond": "C2-C3", "length_angstrom": 1.514}
{"bond": "C3-C4", "length_angstrom": 1.531}
{"bond": "C4-C5", "length_angstrom": 1.530}
{"bond": "C5-C6", "length_angstrom": 1.514}
{"bond": "C6-Cl7", "length_angstrom": 1.791}
{"bond": "C4-C8", "length_angstrom": 1.510}
{"bond": "C8-C9", "length_angstrom": 1.501}
{"bond": "C9-C10", "length_angstrom": 1.504}
{"bond": "C10-C8", "length_angstrom": 1.503}

{"angle": "O1-C2-C3", "value_degrees": 107.8}
{"angle": "C2-C3-C4", "value_degrees": 114.7}
{"angle": "C3-C4-C5", "value_degrees": 111.3}
{"angle": "C3-C4-C8", "value_degrees": 109.5}
{"angle": "C5-C4-C8", "value_degrees": 111.9}
{"angle": "C4-C5-C6", "value_degrees": 112.7}
{"angle": "C5-C6-Cl7", "value_degrees": 110.6}
{"angle": "C4-C8-C9", "value_degrees": 119.2}
{"angle": "C4-C8-C10", "value_degrees": 120.6}
{"angle": "C9-C8-C10", "value_degrees": 60.1}
{"angle": "C8-C9-C10", "value_degrees": 60.0}
{"angle": "C9-C10-C8", "value_degrees": 59.9}